Reaction thermochemistry (calculated, gas phase, 298.15 K, machine-learned potential, ±0.02 eV):

reaction,type,reaction enthalpy (eV),Gibbs energy of reaction (eV)
COC(=O)CC(O)CCN + water (O) = NCCC(O)CC(=O)O + methanol (CO),reverse of the esterification with methanol,0.164,0.142
NCC=CCC(=O)O + water (O) = NCCC(O)CC(=O)O,reverse of the loss of water,-0.627,-0.132
NCCC(=O)CC1CC1 + hydrogen ([H][H]) = NCCC(O)CC1CC1,reverse of the loss of hydrogen from the alcohol,-0.665,-0.260
CC(O)CC1CC1 + ethylamine (CCN) = NCCC(O)CC1CC1 + methane (C),reverse of the exchange of groups with methane,-0.202,-0.095
CCC(O)CF + methylamine (CN) = NCCC(O)CF + methane (C),reverse of the exchange of groups with methane,-0.296,-0.185
NCCC(O)C(F)Cl + hydrogen chloride (Cl) = NCCC(O)CF + chlorine (ClCl),reverse of the chlorination of a saturated carbon,1.338,1.305
NCC(O)C(Cl)CN + hydrogen chloride (Cl) = NCCC(O)CN + chlorine (ClCl),reverse of the chlorination of a saturated carbon,1.295,1.263
NCC=CCN + water (O) = NCCC(O)CN,reverse of the loss of water,-0.635,-0.118
NCCC(O)CO + water (O) = NCCC(O)COO + hydrogen ([H][H]),reverse of the reduction of the hydroperoxide with hydrogen,3.365,3.433
NCC(Cl)C(O)COO + hydrogen chloride (Cl) = NCCC(O)COO + chlorine (ClCl),reverse of the chlorination of a saturated carbon,1.277,1.261
NCC=CCS + water (O) = NCCC(O)CS,reverse of the loss of water,-0.611,-0.071
NC(Cl)CC(O)CS + hydrogen chloride (Cl) = NCCC(O)CS + chlorine (ClCl),reverse of the chlorination of a saturated carbon,1.463,1.449
CCC(O)C[N+](=O)[O-] + methylamine (CN) = NCCC(O)C[N+](=O)[O-] + methane (C),reverse of the exchange of groups with methane,-0.292,-0.192
NCC(Cl)C(O)C[N+](=O)[O-] + hydrogen chloride (Cl) = NCCC(O)C[N+](=O)[O-] + chlorine (ClCl),reverse of the chlorination of a saturated carbon,1.250,1.211
O=C(OO)C(Cl)C(O)CF + hydrogen chloride (Cl) = O=C(CC(O)CF)OO + chlorine (ClCl),reverse of the chlorination of a saturated carbon,1.050,1.028
O=C(O)CC(O)CF + dimethyl sulfoxide (CS(C)=O) = O=C(CC(O)CF)OO + dimethyl sulfide (CSC),reverse of the oxidation of dimethyl sulfide by the hydroperoxide,2.140,2.143